**Conformers (calculated, gas phase, atoms numbered as in the SMILES, hydrogens last, ±0.4 kJ/mol)**

**N[C@@](O)(CCl)CCc1ccccc1**

conformer: shape | relative energy (kJ/mol)
- 1: H14-N1-C2-O3 51°; N1-C2-O3-H16 71°; N1-C2-C4-Cl5 -66°; N1-C2-C6-C7 -47°; C2-C6-C7-C8 -68° | 0.0
- 2: H14-N1-C2-O3 -50°; N1-C2-O3-H16 168°; N1-C2-C4-Cl5 -174°; N1-C2-C6-C7 -50°; C2-C6-C7-C8 -69° | 3.6
- 3: H14-N1-C2-O3 -57°; N1-C2-O3-H16 -63°; N1-C2-C4-Cl5 57°; N1-C2-C6-C7 48°; C2-C6-C7-C8 63° | 4.0
- 4: H14-N1-C2-O3 79°; N1-C2-O3-H16 32°; N1-C2-C4-Cl5 66°; N1-C2-C6-C7 69°; C2-C6-C7-C8 -67° | 4.0
- 5: H14-N1-C2-O3 76°; N1-C2-O3-H16 33°; N1-C2-C4-Cl5 64°; N1-C2-C6-C7 58°; C2-C6-C7-C8 178° | 5.6

**NC(=O)Sc1sccc1F**

- 1: H11-N1-C2-O3 -174°; N1-C2-S4-C5 -1°; C2-S4-C5-S6 92° | 0.0
- 2: H11-N1-C2-O3 -11°; N1-C2-S4-C5 -179°; C2-S4-C5-S6 -95° | 0.2

**C=C(/C=C/[S@@](C)=O)[S@](C)=O**

- 1: C1-C2-C3-C4 168°; C3-C4-S5-C6 -119°; C1-C2-S8-C9 107° | 0.0
- 2: C1-C2-C3-C4 -169°; C3-C4-S5-C6 -118°; C1-C2-S8-C9 -108° | 0.5
- 3: C1-C2-C3-C4 -35°; C3-C4-S5-C6 -116°; C1-C2-S8-C9 116° | 4.8
- 4: C1-C2-C3-C4 168°; C3-C4-S5-C6 124°; C1-C2-S8-C9 109° | 5.7

**C=C(/C=C\[S@@](C)=O)[S@@](C)=O**

- 1: C1-C2-C3-C4 46°; C3-C4-S5-C6 158°; C1-C2-S8-C9 -113° | 0.0
- 2: C1-C2-C3-C4 -154°; C3-C4-S5-C6 158°; C1-C2-S8-C9 -112° | 0.6
- 3: C1-C2-C3-C4 -46°; C3-C4-S5-C6 119°; C1-C2-S8-C9 113° | 2.2
- 4: C1-C2-C3-C4 -57°; C3-C4-S5-C6 -147°; C1-C2-S8-C9 115° | 3.9
- 5: C1-C2-C3-C4 49°; C3-C4-S5-C6 100°; C1-C2-S8-C9 -115° | 5.2